Calculated conformers of C=CO[C@@H](/C=C\c1ccc(Cl)cc1)OC(F)(F)F (isolated molecules, atoms numbered as in the SMILES, hydrogens last, ±0.1 kcal/mol)

conformer,shape,energy above the lowest (kcal/mol)
1,C1-C2-O3-C4 2°; C2-O3-C4-C5 165°; O3-C4-C5-C6 -105°; C5-C6-C7-C8 40°; O3-C4-O14-C15 156°,0.00
2,C1-C2-O3-C4 177°; C2-O3-C4-C5 169°; O3-C4-C5-C6 -102°; C5-C6-C7-C8 -141°; O3-C4-O14-C15 138°,0.10
3,C1-C2-O3-C4 -166°; C2-O3-C4-C5 82°; O3-C4-C5-C6 -121°; C5-C6-C7-C8 136°; O3-C4-O14-C15 88°,2.08